Isomers, calculated (gas phase, 298.15 K, machine-learned potential, ±0.3 kcal/mol):

**C12H14O4S**

| isomer | enthalpy above the lowest of these (kcal/mol) |
| --- | --- |
| CS(=O)(=O)[C@@H]1C[C@H](Cc2ccccc2)OC1=O | 0.8 |
| CS(=O)(=O)[C@@H]1C[C@@H](Cc2ccccc2)OC1=O | 0.0 |

**C11H11NO3**

| isomer | enthalpy above the lowest of these (kcal/mol) |
| --- | --- |
| C=C(/C=C/OC)c1ccc([N+](=O)[O-])cc1 | 0.0 |
| C=C(/C=C\OC)c1ccc([N+](=O)[O-])cc1 | 1.8 |

**C14H14N6O2**

| isomer | enthalpy above the lowest of these (kcal/mol) |
| --- | --- |
| CC[C@@H](C)n1nc2ccc(/N=C/C(=O)c3nnco3)cc2n1 | 0.0 |
| CC[C@@H](C)n1nc2ccc(/N=C\C(=O)c3nnco3)cc2n1 | 1.6 |

**C9H16OS**

| isomer | enthalpy above the lowest of these (kcal/mol) |
| --- | --- |
| C=CO[C@@H](/C=C/C(C)C)SC | 24.4 |
| CS/C=C\[C@@H](C=O)C(C)(C)C | 5.9 |
| C=CO[C@@H](/C=C\SC)C(C)C | 20.9 |
| CSCC(=O)/C=C/CC(C)C | 0.0 |

**C13H20BN3O3**

| isomer | enthalpy above the lowest of these (kcal/mol) |
| --- | --- |
| OB(OC[C@@]12NCC[C@H]1CCCCO2)c1cnccn1 | 2.6 |
| OB(OC[C@@]12NCC[C@@H]1CCCCO2)c1cnccn1 | 0.0 |

**C11H16BrN3OS**

| isomer | enthalpy above the lowest of these (kcal/mol) |
| --- | --- |
| N#C[C@@H]1C[C@H]2S[C@@H](C(N)=O)C[C@H]2C[C@]1(Br)CN | 0.0 |
| N#C[C@@H]1C[C@H]2S[C@@H](C(N)=O)C[C@@H]2C[C@@]1(Br)CN | 0.2 |
| N#C[C@@H]1C[C@@H]2S[C@@H](C(N)=O)C[C@@H]2C[C@]1(Br)CN | 0.3 |
| N#C[C@@H]1C[C@H]2S[C@H](C(N)=O)C[C@@H]2C[C@@]1(Br)CN | 4.7 |